## Calculated heats of reaction (isolated molecules, 298.15 K, ±3 kJ/mol)

reaction                                                                                             reaction enthalpy (kJ/mol)
C=CCOC(=O)OCCC#N + water (O) = N#CCCOC(=O)OCCCO                                                      -52
N#CCCOC(=O)OCCC(O)Cl + hydrogen chloride (Cl) = N#CCCOC(=O)OCCCO + chlorine (ClCl)                   131
NC(=O)CCOC(=O)OCCCO = N#CCCOC(=O)OCCCO + water (O)                                                   79
N#CCCOC(=O)OCCC=O + hydrogen ([H][H]) = N#CCCOC(=O)OCCCO                                             -84
acetonitrile (CC#N) + CCOC(=O)OCCCO = N#CCCOC(=O)OCCCO + methane (C)                                 -8
N#CCCOC(=O)OC(Cl)CCO + hydrogen chloride (Cl) = N#CCCOC(=O)OCCCO + chlorine (ClCl)                   118
CCCOC(=O)OCCC#N + methanol (CO) = N#CCCOC(=O)OCCCO + methane (C)                                     -33
N#CCCO + O=C(O)OCCCO = N#CCCOC(=O)OCCCO + water (O)                                                  -15
O=[N+]([O-])c1c[nH]cc1F + water (O) = Fc1cc[nH]c1 + nitric acid (O[N+](=O)[O-])                      109
Fc1c[nH]cc1Cl + hydrogen chloride (Cl) = Fc1cc[nH]c1 + chlorine (ClCl)                               105
O=[N+]([O-])c1[nH]ccc1F + water (O) = Fc1cc[nH]c1 + nitric acid (O[N+](=O)[O-])                      117
Fc1cc[nH]c1Cl + hydrogen chloride (Cl) = Fc1cc[nH]c1 + chlorine (ClCl)                               106
Cc1ccno1 + fluoroform (FC(F)F) = FC(F)(F)c1ccno1 + methane (C)                                       12
FC(F)(F)c1cc(Cl)no1 + hydrogen chloride (Cl) = FC(F)(F)c1ccno1 + chlorine (ClCl)                     105
O=[N+]([O-])c1cc(C(F)(F)F)on1 + water (O) = FC(F)(F)c1ccno1 + nitric acid (O[N+](=O)[O-])            80
FC(F)(F)c1oncc1Cl + hydrogen chloride (Cl) = FC(F)(F)c1ccno1 + chlorine (ClCl)                       91
O=[N+]([O-])c1cnoc1C(F)(F)F + water (O) = FC(F)(F)c1ccno1 + nitric acid (O[N+](=O)[O-])              76
COc1ccc(CC(Br)B(O)O)cc1 = COc1ccc(C=CB(O)O)cc1 + hydrogen bromide (Br)                               54
COc1ccc(CC(Cl)B(O)O)cc1 = COc1ccc(C=CB(O)O)cc1 + hydrogen chloride (Cl)                              45
COc1ccc(C2CC=CCC2B(O)O)cc1 = COc1ccc(C=CB(O)O)cc1 + 1,3-butadiene (C=CC=C)                           140
COc1ccc(C(O)CB(O)O)cc1 = COc1ccc(C=CB(O)O)cc1 + water (O)                                            36
COc1ccc(C=CB(O)O)c([N+](=O)[O-])c1 + water (O) = COc1ccc(C=CB(O)O)cc1 + nitric acid (O[N+](=O)[O-])  112
C=CB(O)O + COc1ccc(C)cc1 = COc1ccc(C=CB(O)O)cc1 + methane (C)                                        -39
COc1ccc(C=CB(O)O)c(Cl)c1 + hydrogen chloride (Cl) = COc1ccc(C=CB(O)O)cc1 + chlorine (ClCl)           119
OB(O)C=Cc1ccc(OCCl)cc1 + hydrogen chloride (Cl) = COc1ccc(C=CB(O)O)cc1 + chlorine (ClCl)             125
OCCCCC(O)(O)C(F)F = C=CCCC(O)(O)C(F)F + water (O)                                                    36
C=CCC=C(O)C(F)F + water (O) = C=CCCC(O)(O)C(F)F                                                      -74
OC(O)(CCC1CC=CCC1)C(F)F = C=CCCC(O)(O)C(F)F + 1,3-butadiene (C=CC=C)                                 160
OC(O)(CCCCBr)C(F)F = C=CCCC(O)(O)C(F)F + hydrogen bromide (Br)                                       65
1-butene (C=CCC) + CC(O)(O)C(F)F = C=CCCC(O)(O)C(F)F + methane (C)                                   -14
C=CCC(Cl)C(O)(O)C(F)F + hydrogen chloride (Cl) = C=CCCC(O)(O)C(F)F + chlorine (ClCl)                 115
C=CCCC(O)=C(F)F + water (O) = C=CCCC(O)(O)C(F)F                                                      -108
OC(O)(CCC(Br)CBr)C(F)F = C=CCCC(O)(O)C(F)F + bromine (BrBr)                                          115